**Calculated conformers (isolated molecules, atoms numbered as in the SMILES, hydrogens last, machine-learned potential, ±0.4 kJ/mol)**

O=C[C@@H](Cc1ccc(C(F)(F)F)cc1)[C@H]1CO1

conformer: shape | ΔE (kJ/mol)
1: O1-C2-C3-C4 14°; C2-C3-C4-C5 75°; C3-C4-C5-C6 88°; C7-C8-C9-F10 90°; C2-C3-C15-C16 93° | 0.00
2: O1-C2-C3-C4 -27°; C2-C3-C4-C5 -72°; C3-C4-C5-C6 93°; C7-C8-C9-F10 -4°; C2-C3-C15-C16 -42° | 1.23
3: O1-C2-C3-C4 17°; C2-C3-C4-C5 75°; C3-C4-C5-C6 93°; C7-C8-C9-F10 26°; C2-C3-C15-C16 -31° | 1.72
4: O1-C2-C3-C4 -117°; C2-C3-C4-C5 -64°; C3-C4-C5-C6 104°; C7-C8-C9-F10 147°; C2-C3-C15-C16 97° | 2.87
5: O1-C2-C3-C4 -13°; C2-C3-C4-C5 -176°; C3-C4-C5-C6 -102°; C7-C8-C9-F10 -32°; C2-C3-C15-C16 -41° | 3.39

CC[C@@H]1CCC[C@@H](N(C)C)N1

1: C1-C2-C3-C4 -176°; C6-C7-N8-C9 -61°; C2 on C3 equatorial; N8 on C7 axial | 0.00
2: C1-C2-C3-C4 -65°; C6-C7-N8-C9 -61°; C2 on C3 equatorial; N8 on C7 axial | 1.22
3: C1-C2-C3-C4 59°; C6-C7-N8-C9 -61°; C2 on C3 equatorial; N8 on C7 axial | 4.42
4: C1-C2-C3-C4 -179°; C6-C7-N8-C9 -74°; C2 on C3 axial; N8 on C7 equatorial | 4.92
5: C1-C2-C3-C4 -64°; C6-C7-N8-C9 -74°; C2 on C3 axial; N8 on C7 equatorial | 7.35

C=C(/C=C/c1ccc([N+](=O)[O-])cc1)C(C)(C)C

1: C1-C2-C3-C4 39°; C3-C4-C5-C6 -164°; C7-C8-N9-O10 180°; C1-C2-C14-C15 113° | 0.00
2: C1-C2-C3-C4 -178°; C3-C4-C5-C6 11°; C7-C8-N9-O10 180°; C1-C2-C14-C15 -120° | 3.91

C=C(/C=C\c1ccc([N+](=O)[O-])cc1)C(C)(C)C

1: C1-C2-C3-C4 -49°; C3-C4-C5-C6 142°; C7-C8-N9-O10 180°; C1-C2-C14-C15 125° | 0.00
2: C1-C2-C3-C4 52°; C3-C4-C5-C6 37°; C7-C8-N9-O10 179°; C1-C2-C14-C15 -1° | 0.17
3: C1-C2-C3-C4 -86°; C3-C4-C5-C6 21°; C7-C8-N9-O10 1°; C1-C2-C14-C15 121° | 3.07

COC(CN)(CS(C)(=O)=O)OC

1: C1-O2-C3-C4 180°; O2-C3-C4-N5 -162°; C3-C4-N5-H18 151°; O2-C3-C6-S7 -168°; C3-C6-S7-C8 -53°; hydrogen bond N5-H···O10 2.08 Å | 0.00
2: C1-O2-C3-C4 50°; O2-C3-C4-N5 64°; C3-C4-N5-H18 -151°; O2-C3-C6-S7 -176°; C3-C6-S7-C8 -58°; hydrogen bond N5-H···O9 2.28 Å | 1.67
3: C1-O2-C3-C4 -178°; O2-C3-C4-N5 179°; C3-C4-N5-H18 166°; O2-C3-C6-S7 50°; C3-C6-S7-C8 165° | 3.59
4: C1-O2-C3-C4 -47°; O2-C3-C4-N5 85°; C3-C4-N5-H18 -154°; O2-C3-C6-S7 174°; C3-C6-S7-C8 -70°; hydrogen bond N5-H···O9 2.23 Å | 9.95
5: C1-O2-C3-C4 179°; O2-C3-C4-N5 65°; C3-C4-N5-H18 -62°; O2-C3-C6-S7 -169°; C3-C6-S7-C8 100° | 10.18

S=C(Br)CCCl

1: S1-C2-C4-C5 118°; C2-C4-C5-Cl6 -61° | 0.00
2: S1-C2-C4-C5 12°; C2-C4-C5-Cl6 73° | 0.29
3: S1-C2-C4-C5 103°; C2-C4-C5-Cl6 178° | 0.95